Computed bond lengths and angles of C#CCOC(=O)/C=C\C=C (isolated molecules, atoms numbered as in the SMILES, hydrogens last)

bond	length (Å)
C1#C2	1.204
C2-C3	1.456
C3-O4	1.434
O4-C5	1.351
C5=O6	1.208
C5-C7	1.473
C7=C8	1.345
C8-C9	1.451
C9=C10	1.340

angle	value (degrees)
C1-C2-C3	178.5
C2-C3-O4	108.1
C3-O4-C5	113.7
O4-C5-O6	122.6
O4-C5-C7	109.7
O6-C5-C7	127.7
C5-C7-C8	124.9
C7-C8-C9	127.7
C8-C9-C10	120.9